# Bond dissociation enthalpy by substituent, calculated (gas phase, 298.15 K, ±0.5 kcal/mol)

substituent: molecule; product; bond dissociation enthalpy (kcal/mol)
amino: CC(=O)OCS(=O)(=O)NCN; CC(=O)OCS(=O)(=O)N[CH]N + [H]; 92.7
isopropyl: CC(=O)OCS(=O)(=O)NCC(C)C; CC(=O)OCS(=O)(=O)N[CH]C(C)C + [H]; 94.7
acetamido: CC(=O)NCNS(=O)(=O)COC(C)=O; CC(=O)N[CH]NS(=O)(=O)COC(C)=O + [H]; 98.9
phenyl: CC(=O)OCS(=O)(=O)NCc1ccccc1; CC(=O)OCS(=O)(=O)N[CH]c1ccccc1 + [H]; 83.3
carbamoyl: CC(=O)OCS(=O)(=O)NCC(N)=O; CC(=O)OCS(=O)(=O)N[CH]C(N)=O + [H]; 91.2
mercapto: CC(=O)OCS(=O)(=O)NCS; CC(=O)OCS(=O)(=O)N[CH]S + [H]; 91.9
chloro: CC(=O)OCS(=O)(=O)NCCl; CC(=O)OCS(=O)(=O)N[CH]Cl + [H]; 96.1
H: CNS(=O)(=O)COC(C)=O; [CH2]NS(=O)(=O)COC(C)=O + [H]; 95.5
methoxy: COCNS(=O)(=O)COC(C)=O; CO[CH]NS(=O)(=O)COC(C)=O + [H]; 96.3
carboxy: CC(=O)OCS(=O)(=O)NCC(=O)O; CC(=O)OCS(=O)(=O)N[CH]C(=O)O + [H]; 84.0
cyano: CC(=O)OCS(=O)(=O)NCC#N; CC(=O)OCS(=O)(=O)N[CH]C#N + [H]; 87.9
ethyl: CCCNS(=O)(=O)COC(C)=O; CC[CH]NS(=O)(=O)COC(C)=O + [H]; 94.3
formyl: CC(=O)OCS(=O)(=O)NCC=O; CC(=O)OCS(=O)(=O)N[CH]C=O + [H]; 82.7
methoxycarbonyl: COC(=O)CNS(=O)(=O)COC(C)=O; COC(=O)[CH]NS(=O)(=O)COC(C)=O + [H]; 87.1
ethynyl: C#CCNS(=O)(=O)COC(C)=O; C#C[CH]NS(=O)(=O)COC(C)=O + [H]; 84.8
fluoro: CC(=O)OCS(=O)(=O)NCF; CC(=O)OCS(=O)(=O)N[CH]F + [H]; 101.4
nitro: CC(=O)OCS(=O)(=O)NC[N+](=O)[O-]; CC(=O)OCS(=O)(=O)N[CH][N+](=O)[O-] + [H]; 93.4
hydroxy: CC(=O)OCS(=O)(=O)NCO; CC(=O)OCS(=O)(=O)N[CH]O + [H]; 95.6
vinyl: C=CCNS(=O)(=O)COC(C)=O; C=C[CH]NS(=O)(=O)COC(C)=O + [H]; 80.5
methylsulfonyl: CC(=O)OCS(=O)(=O)NCS(C)(=O)=O; CC(=O)OCS(=O)(=O)N[CH]S(C)(=O)=O + [H]; 93.9
aminomethyl: CC(=O)OCS(=O)(=O)NCCN; CC(=O)OCS(=O)(=O)N[CH]CN + [H]; 95.0
acetoxy: CC(=O)OCNS(=O)(=O)COC(C)=O; CC(=O)O[CH]NS(=O)(=O)COC(C)=O + [H]; 99.2
acetyl: CC(=O)CNS(=O)(=O)COC(C)=O; CC(=O)[CH]NS(=O)(=O)COC(C)=O + [H]; 84.5
bromo: CC(=O)OCS(=O)(=O)NCBr; CC(=O)OCS(=O)(=O)N[CH]Br + [H]; 97.3
tert-butyl: CC(=O)OCS(=O)(=O)NCC(C)(C)C; CC(=O)OCS(=O)(=O)N[CH]C(C)(C)C + [H]; 95.3
methylthio: CSCNS(=O)(=O)COC(C)=O; CS[CH]NS(=O)(=O)COC(C)=O + [H]; 93.0
cyclopropyl: CC(=O)OCS(=O)(=O)NCC1CC1; CC(=O)OCS(=O)(=O)N[CH]C1CC1 + [H]; 93.9
hydroxymethyl: CC(=O)OCS(=O)(=O)NCCO; CC(=O)OCS(=O)(=O)N[CH]CO + [H]; 95.8
trifluoromethyl: CC(=O)OCS(=O)(=O)NCC(F)(F)F; CC(=O)OCS(=O)(=O)N[CH]C(F)(F)F + [H]; 95.3
benzyl: CC(=O)OCS(=O)(=O)NCCc1ccccc1; CC(=O)OCS(=O)(=O)N[CH]Cc1ccccc1 + [H]; 94.7
dimethylamino: CC(=O)OCS(=O)(=O)NCN(C)C; CC(=O)OCS(=O)(=O)N[CH]N(C)C + [H]; 92.9
methyl: CCNS(=O)(=O)COC(C)=O; C[CH]NS(=O)(=O)COC(C)=O + [H]; 94.0